## Computed conformers of C[C@@H]([C@@H]1CCC[C@@H](S(=O)(=O)C2CCSCC2)C1)C(C)(C)C (isolated molecules, atoms numbered as in the SMILES, hydrogens last, ±0.4 kJ/mol)

conformer: shape | relative energy (kJ/mol)
1: C1-C2-C3-C4 42°; C6-C7-S8-O9 43°; C7-S8-C11-C12 -76°; C1-C2-C18-C19 -75° | 0.0
2: C1-C2-C3-C4 35°; C6-C7-S8-O9 20°; C7-S8-C11-C12 60°; C1-C2-C18-C19 46° | 3.5
3: C1-C2-C3-C4 43°; C6-C7-S8-O9 -65°; C7-S8-C11-C12 -92°; C1-C2-C18-C19 48° | 3.9
4: C1-C2-C3-C4 66°; C6-C7-S8-O9 58°; C7-S8-C11-C12 179°; C1-C2-C18-C19 72° | 8.2
5: C1-C2-C3-C4 -153°; C6-C7-S8-O9 49°; C7-S8-C11-C12 -57°; C1-C2-C18-C19 -172° | 8.4